Computed enthalpies of isomers (gas phase, 298.15 K):

C4H8FNO3 (±1.7 kJ/mol)

isomer,relative enthalpy (kJ/mol)
N[C@@H]1CO[C@@]1(O)OCF,98.8
CO[C@@H](NCF)C(=O)O,28.4
N[C@@H](CO)C(=O)OCF,13.3
NCCOC(=O)OCF,4.2
NCOC(=O)OCCF,0.0

C8H8F4N2O2 (±1.1 kJ/mol)

isomer,relative enthalpy (kJ/mol)
O/N=C\n1cc(CF)cc1COC(F)(F)F,2.6
O/N=C/n1cc(CF)cc1COC(F)(F)F,0.0

C8H14O2 (±0.8 kJ/mol)

isomer,relative enthalpy (kJ/mol)
CC(C)[C@@H]1C[C@@H]1CC(=O)O,7.0
CC(C)[C@@H]1C[C@H]1CC(=O)O,0.0

C8H13NO (±0.8 kJ/mol)

isomer,relative enthalpy (kJ/mol)
C/N=C(\C=O)CC1CCC1,21.1
C/N=C(/C=O)CC1CCC1,0.0

C13H17N3O2 (±1.2 kJ/mol)

isomer,relative enthalpy (kJ/mol)
CC[C@@H]1[C@@H]2NCNC[C@]12C(=O)Oc1cccnc1,3.0
CC[C@@H]1[C@H]2NCNC[C@@]12C(=O)Oc1cccnc1,0.0

C6H5NO5 (±2 kJ/mol)

isomer,relative enthalpy (kJ/mol)
NC(=O)c1ccc(C(=O)OO)o1,323.9
O=C[C@@H]1C(=O)NC(=O)[C@H]1C(=O)O,0.0